**Conformers (calculated, isolated molecules, atoms numbered as in the SMILES, hydrogens last, from a machine-learned potential, ±0.4 kJ/mol)**

**CO[C@H]1Sc2sc(CN[C@H]3C[C@@H](N)NCO3)nc2[C@H]1CN**

conformer	shape	energy above the lowest (kJ/mol)
1	C1-O2-C3-S4 70°; S6-C7-C8-N9 -27°; C7-C8-N9-C10 -81°; C8-N9-C10-C11 175°; C11-C12-N13-H33 -54°; N9 on C10 equatorial; N13 on C12 equatorial; hydrogen bond N21-H···O2 2.22 Å	0.00
2	C1-O2-C3-S4 70°; S6-C7-C8-N9 79°; C7-C8-N9-C10 48°; C8-N9-C10-C11 162°; C11-C12-N13-H33 -54°; N9 on C10 equatorial; N13 on C12 equatorial	6.30
3	C1-O2-C3-S4 71°; S6-C7-C8-N9 -141°; C7-C8-N9-C10 -159°; C8-N9-C10-C11 -63°; C11-C12-N13-H33 -175°; N9 on C10 equatorial; N13 on C12 equatorial	12.55
4	C1-O2-C3-S4 72°; S6-C7-C8-N9 113°; C7-C8-N9-C10 -62°; C8-N9-C10-C11 -57°; C11-C12-N13-H33 -175°; N9 on C10 equatorial; N13 on C12 equatorial	12.60
5	C1-O2-C3-S4 -55°; S6-C7-C8-N9 -148°; C7-C8-N9-C10 -160°; C8-N9-C10-C11 -63°; C11-C12-N13-H33 -175°; N9 on C10 equatorial; N13 on C12 equatorial	16.61

**CO[C@H]1Sc2sc(CN[C@H]3C[C@@H](N)NCO3)nc2[C@@H]1CN**

conformer	shape	energy above the lowest (kJ/mol)
1	C1-O2-C3-S4 70°; S6-C7-C8-N9 -28°; C7-C8-N9-C10 172°; C8-N9-C10-C11 -69°; C11-C12-N13-H33 175°; N9 on C10 equatorial; N13 on C12 equatorial	0.00
2	C1-O2-C3-S4 71°; S6-C7-C8-N9 -72°; C7-C8-N9-C10 -51°; C8-N9-C10-C11 -51°; C11-C12-N13-H33 -53°; N9 on C10 equatorial; N13 on C12 equatorial	0.31
3	C1-O2-C3-S4 71°; S6-C7-C8-N9 128°; C7-C8-N9-C10 -62°; C8-N9-C10-C11 172°; C11-C12-N13-H33 -55°; N9 on C10 equatorial; N13 on C12 equatorial	2.12
4	C1-O2-C3-S4 71°; S6-C7-C8-N9 26°; C7-C8-N9-C10 96°; C8-N9-C10-C11 -60°; C11-C12-N13-H33 54°; N9 on C10 equatorial; N13 on C12 equatorial	8.15
5	C1-O2-C3-S4 -67°; S6-C7-C8-N9 -167°; C7-C8-N9-C10 -81°; C8-N9-C10-C11 177°; C11-C12-N13-H33 -173°; N9 on C10 equatorial; N13 on C12 equatorial	19.13

**CO[C@H]1c2[nH]ncc2S[C@H]2[C@H]1CC[C@H]2C(=O)N(C)c1cccs1**

conformer	shape	energy above the lowest (kJ/mol)
1	C1-O2-C3-C4 66°; C13-C14-C15-O16 39°; C14-C15-N17-C18 -179°; C15-N17-C19-C20 -96°	0.00
2	C1-O2-C3-C4 67°; C13-C14-C15-O16 42°; C14-C15-N17-C18 -179°; C15-N17-C19-C20 -90°	0.17
3	C1-O2-C3-C4 66°; C13-C14-C15-O16 40°; C14-C15-N17-C18 -176°; C15-N17-C19-C20 83°	2.49
4	C1-O2-C3-C4 66°; C13-C14-C15-O16 31°; C14-C15-N17-C18 -172°; C15-N17-C19-C20 92°	7.21
5	C1-O2-C3-C4 141°; C13-C14-C15-O16 17°; C14-C15-N17-C18 1°; C15-N17-C19-C20 180°	13.10

**CO[C@H]1c2[nH]ncc2S[C@H]2[C@@H]1CC[C@H]2C(=O)N(C)c1cccs1**

conformer	shape	energy above the lowest (kJ/mol)
1	C1-O2-C3-C4 -64°; C13-C14-C15-O16 7°; C14-C15-N17-C18 -175°; C15-N17-C19-C20 76°	0.00
2	C1-O2-C3-C4 63°; C13-C14-C15-O16 2°; C14-C15-N17-C18 -180°; C15-N17-C19-C20 -105°	2.90
3	C1-O2-C3-C4 98°; C13-C14-C15-O16 48°; C14-C15-N17-C18 -179°; C15-N17-C19-C20 -84°	3.50
4	C1-O2-C3-C4 96°; C13-C14-C15-O16 32°; C14-C15-N17-C18 -7°; C15-N17-C19-C20 178°	11.39
5	C1-O2-C3-C4 158°; C13-C14-C15-O16 9°; C14-C15-N17-C18 2°; C15-N17-C19-C20 174°	11.91